**Computed vibrations (isolated molecules, harmonic)**

**NC[C@@H]1C[C@@]23[C@@H](CC[C@@H]2[C@@H](Br)[C@H]3[N+](=O)[O-])CN1, C11H18BrN3O2**

Frequencies (harmonic, cm-1): 15, 47, 66, 104, 138, 156, 172, 179, 208, 229, 250, 260, 298, 302, 346, 358, 391, 421, 468, 492, 526, 539, 603, 618, 648, 670, 769, 791, 812, 831, 848, 858, 877, 915, 921, 946, 956, 970, 988, 1002, 1021, 1052, 1056, 1061, 1085, 1096, 1108, 1122, 1131, 1153, 1170, 1190, 1203, 1217, 1224, 1241, 1248, 1266, 1283, 1295, 1302, 1312, 1324, 1334, 1337, 1343, 1351, 1374, 1380, 1390, 1392, 1418, 1438, 1482, 1489, 1494, 1503, 1510, 1516, 1606, 1661, 2923, 2932, 3003, 3010, 3039, 3041, 3051, 3080, 3084, 3098, 3108, 3111, 3117, 3124, 3141, 3507, 3531, 3596
Zero-point energy: 186.8 kcal/mol
Entropy at 298.15 K (vibrations below 60 cm^-1 counted as 60): 524.3 J/(mol K)
Rotational constants (GHz): 0.571, 0.272, 0.221

**NC[C@@H]1C[C@@]23[C@H](CC[C@@H]2[C@H](Br)[C@@H]3[N+](=O)[O-])CN1, C11H18BrN3O2**

Frequencies (harmonic, cm-1): 45, 53, 73, 86, 119, 125, 154, 161, 183, 204, 229, 272, 288, 336, 357, 381, 399, 427, 457, 495, 549, 586, 604, 616, 683, 697, 736, 774, 780, 809, 819, 827, 862, 887, 900, 949, 954, 975, 981, 1005, 1020, 1028, 1039, 1078, 1093, 1108, 1114, 1122, 1137, 1164, 1171, 1185, 1204, 1216, 1230, 1238, 1265, 1275, 1280, 1298, 1306, 1312, 1324, 1333, 1342, 1348, 1367, 1381, 1387, 1396, 1406, 1409, 1424, 1486, 1490, 1502, 1507, 1513, 1518, 1602, 1644, 2996, 3027, 3032, 3042, 3048, 3057, 3060, 3069, 3071, 3073, 3079, 3094, 3100, 3118, 3152, 3500, 3550, 3588
Zero-point energy: 186.9 kcal/mol
Entropy at 298.15 K (vibrations below 60 cm^-1 counted as 60): 529.5 J/(mol K)
Rotational constants (GHz): 0.714, 0.265, 0.228

**NC[C@@H]1C[C@]23[C@@H](CC[C@@H]2[C@@H](Br)[C@@H]3[N+](=O)[O-])CN1, C11H18BrN3O2**

Frequencies (harmonic, cm-1): 54, 72, 88, 92, 115, 133, 151, 169, 213, 222, 236, 246, 289, 310, 344, 373, 400, 414, 468, 527, 536, 553, 590, 604, 650, 700, 759, 771, 791, 810, 834, 848, 860, 892, 910, 931, 938, 945, 986, 998, 1005, 1029, 1055, 1069, 1088, 1099, 1110, 1113, 1125, 1146, 1170, 1194, 1211, 1218, 1230, 1236, 1255, 1261, 1268, 1289, 1302, 1314, 1323, 1334, 1340, 1356, 1378, 1382, 1395, 1404, 1423, 1433, 1465, 1486, 1494, 1508, 1512, 1525, 1533, 1602, 1662, 2974, 3000, 3003, 3016, 3050, 3063, 3068, 3070, 3083, 3096, 3115, 3118, 3135, 3139, 3168, 3503, 3526, 3591
Zero-point energy: 187.1 kcal/mol
Entropy at 298.15 K (vibrations below 60 cm^-1 counted as 60): 526.7 J/(mol K)
Rotational constants (GHz): 0.619, 0.257, 0.201

**NC[C@@H]1C[C@H]2[C@@H](F)[C@@H]3S[C@@H]3[C@H](C(F)F)[C@H]2C[C@@H]1N, C12H19F3N2S**

Frequencies (harmonic, cm-1): 25, 70, 74, 89, 119, 123, 138, 162, 179, 216, 223, 227, 234, 263, 282, 307, 356, 364, 377, 398, 442, 466, 495, 535, 555, 577, 620, 632, 660, 727, 743, 766, 791, 836, 849, 878, 898, 911, 924, 945, 986, 1001, 1015, 1023, 1044, 1062, 1070, 1077, 1089, 1104, 1110, 1117, 1134, 1149, 1163, 1164, 1185, 1196, 1220, 1253, 1255, 1285, 1290, 1307, 1326, 1334, 1344, 1348, 1352, 1359, 1369, 1384, 1389, 1392, 1410, 1415, 1417, 1423, 1429, 1435, 1436, 1487, 1500, 1519, 1659, 1660, 2963, 3008, 3022, 3031, 3033, 3038, 3050, 3053, 3059, 3068, 3086, 3095, 3099, 3164, 3177, 3502, 3504, 3589, 3590
Zero-point energy: 196.3 kcal/mol
Entropy at 298.15 K (vibrations below 60 cm^-1 counted as 60): 551.3 J/(mol K)
Rotational constants (GHz): 0.606, 0.269, 0.209

**NC[C@@H]1C[C@H]2[C@@H](F)[C@H]3S[C@@H]3[C@@H](C(F)F)[C@@H]2C[C@H]1N, C12H19F3N2S**

Frequencies (harmonic, cm-1): 45, 53, 76, 94, 114, 126, 145, 162, 185, 207, 246, 251, 259, 277, 288, 324, 328, 333, 373, 390, 439, 481, 492, 498, 540, 552, 617, 635, 669, 687, 720, 788, 810, 846, 874, 896, 909, 921, 946, 960, 979, 1001, 1041, 1050, 1059, 1065, 1086, 1101, 1107, 1111, 1115, 1124, 1139, 1153, 1165, 1174, 1190, 1194, 1222, 1229, 1245, 1278, 1287, 1310, 1312, 1326, 1341, 1348, 1357, 1362, 1368, 1371, 1385, 1390, 1394, 1404, 1414, 1419, 1424, 1445, 1449, 1489, 1499, 1506, 1656, 1658, 2993, 3010, 3019, 3024, 3042, 3042, 3043, 3060, 3066, 3079, 3083, 3095, 3096, 3122, 3152, 3477, 3501, 3562, 3589
Zero-point energy: 196.4 kcal/mol
Entropy at 298.15 K (vibrations below 60 cm^-1 counted as 60): 551.0 J/(mol K)
Rotational constants (GHz): 0.537, 0.267, 0.200

**NC[C@@H]1C[C@@H]2[C@@H]1CCC[C@@H]2O, C9H17NO**

Frequencies (harmonic, cm-1): 98, 115, 140, 176, 222, 240, 259, 267, 328, 343, 377, 419, 432, 539, 567, 606, 729, 767, 811, 831, 848, 873, 909, 926, 934, 948, 1002, 1005, 1018, 1049, 1071, 1102, 1107, 1121, 1148, 1178, 1185, 1190, 1199, 1248, 1253, 1262, 1267, 1291, 1309, 1340, 1350, 1369, 1380, 1384, 1391, 1395, 1407, 1426, 1438, 1481, 1490, 1494, 1500, 1505, 1665, 3002, 3010, 3024, 3034, 3037, 3039, 3042, 3044, 3053, 3066, 3080, 3084, 3093, 3107, 3498, 3582, 3837
Zero-point energy: 160.6 kcal/mol
Entropy at 298.15 K (vibrations below 60 cm^-1 counted as 60): 417.8 J/(mol K)
Rotational constants (GHz): 1.905, 0.807, 0.643